Enthalpies of homolysis, computed (isolated molecules, 298.15 K, ±0.5 kcal/mol):

**Cc1cccc(F)c1F**

bond: radicals formed; enthalpy of homolysis (kcal/mol)
- C-F: Cc1[c]c(F)ccc1 + [F]; 125.1
- C-F: Cc1ccc[c]c1F + [F]; 124.7
- C-H: Cc1cc[c]c(F)c1F + [H]; 115.5
- C-H: Cc1[c]ccc(F)c1F + [H]; 113.7
- C-H: Cc1c[c]cc(F)c1F + [H]; 113.6
- C-C: [CH3] + Fc1[c]cccc1F; 106.4
- C-H: [CH2]c1cccc(F)c1F + [H]; 90.3

**COCC=CN[N+](=O)[O-]**

- C-H: COC[C]=CN[N+](=O)[O-] + [H]; 112.8
- C-H: COCC=[C]N[N+](=O)[O-] + [H]; 112.5
- C-N: [CH]=CCOC + [NH][N+](=O)[O-]; 106.1
- C-C: [CH2]OC + [CH]=CN[N+](=O)[O-]; 101.7
- C-H: [CH2]OCC=CN[N+](=O)[O-] + [H]; 97.6
- N-H: COCC=C[N][N+](=O)[O-] + [H]; 89.2
- C-O: [CH3] + [O]CC=CN[N+](=O)[O-]; 84.0
- C-H: CO[CH]C=CN[N+](=O)[O-] + [H]; 78.3
- C-O: C[O] + [CH2]C=CN[N+](=O)[O-]; 70.8
- N-N: COCC=C[NH] + O=[N+][O-]; 36.9

**C=CC(OC=CC#N)P(C)C**

- C-C: [CH]=COC(C=C)P(C)C + [C]#N; 135.2
- C-H: [CH]=CC(OC=CC#N)P(C)C + [H]; 112.3
- C-H: C=CC(O[C]=CC#N)P(C)C + [H]; 110.0
- C-H: C=[C]C(OC=CC#N)P(C)C + [H]; 109.3
- C-H: C=CC(OC=[C]C#N)P(C)C + [H]; 108.3
- C-H: [CH2]P(C)C(C=C)OC=CC#N + [H]; 98.7
- C-C: [CH]=C + CP(C)[CH]OC=CC#N; 96.6
- C-O: C=CC([O])P(C)C + [CH]=CC#N; 95.0
- C-H: C=C[C](OC=CC#N)P(C)C + [H]; 83.4
- C-P: C=CC(OC=CC#N)[P]C + [CH3]; 75.7
- C-P: C=C[CH]OC=CC#N + C[P]C; 56.8
- C-O: C=C[CH]P(C)C + N#CC=C[O]; 49.1